# Geometry (computed, gas phase, Å, at the energy minimum)

## C1CC[C@H]2[C@H]3OC[C@@H]3C[C@@H]2NC1, C10H17NO

29
C1CC[C@H]2[C@H]3OC[C@@H]3C[C@@H]2NC1
C -0.51 -1.82 1.94
C -0.22 -2.33 0.52
C 0.79 -1.50 -0.30
C 0.77 -0.03 0.09
C 1.37 0.99 -0.86
O 2.24 0.93 -2.03
C 1.39 1.99 -2.59
C 0.24 1.48 -1.71
C -0.77 1.88 -0.65
C -0.71 0.54 0.16
N -1.27 0.60 1.49
C -1.58 -0.72 2.03
H 0.41 -1.51 2.44
H -0.89 -2.66 2.53
H -1.17 -2.40 -0.01
H 0.16 -3.36 0.59
H 1.80 -1.89 -0.15
H 0.57 -1.61 -1.36
H 1.21 0.07 1.08
H 1.74 1.82 -0.25
H 1.78 2.97 -2.31
H 1.31 1.90 -3.67
H -0.15 0.61 -2.24
H -0.43 2.72 -0.05
H -1.78 2.08 -0.99
H -1.35 -0.15 -0.40
H -0.62 1.08 2.11
H -1.86 -0.58 3.08
H -2.47 -1.08 1.51

Rotational constants (GHz): 1.890, 0.680, 0.549

## C1CC[C@H]2[C@H](CC[C@H]3COCC[C@H]32)CNC1, C14H25NO

41
C1CC[C@H]2[C@H](CC[C@H]3COCC[C@H]32)CNC1
C 2.93 0.58 -1.03
C 1.58 0.95 -1.66
C 0.38 0.90 -0.71
C 0.29 -0.42 0.09
C 0.31 -0.14 1.60
C -1.02 0.44 2.05
C -2.15 -0.55 1.81
C -2.24 -1.02 0.36
C -2.99 -0.04 -0.54
O -3.17 -0.58 -1.84
C -1.93 -0.81 -2.49
C -1.03 -1.76 -1.70
C -0.87 -1.39 -0.22
C 1.47 0.76 2.04
N 2.76 0.40 1.48
C 3.24 1.18 0.34
H 3.02 -0.51 -0.94
H 3.71 0.89 -1.73
H 1.65 1.96 -2.06
H 1.40 0.29 -2.51
H -0.52 1.08 -1.29
H 0.45 1.74 -0.03
H 1.19 -0.99 -0.12
H 0.45 -1.10 2.10
H -1.21 1.38 1.52
H -0.98 0.70 3.12
H -3.11 -0.12 2.12
H -1.98 -1.42 2.45
H -2.85 -1.93 0.34
H -3.99 0.14 -0.15
H -2.48 0.93 -0.60
H -2.18 -1.25 -3.45
H -1.44 0.14 -2.69
H -1.48 -2.75 -1.76
H -0.05 -1.82 -2.19
H -0.57 -2.31 0.30
H 1.23 1.81 1.82
H 1.53 0.69 3.13
H 3.46 0.46 2.21
H 4.32 1.24 0.43
H 2.87 2.22 0.38

Rotational constants (GHz): 0.879, 0.414, 0.320

## C1CC[C@H]2[C@H](CC[C@@H]3COCC[C@@H]32)CNC1, C14H25NO

41
C1CC[C@H]2[C@H](CC[C@@H]3COCC[C@@H]32)CNC1
C -1.96 -2.41 -1.39
C -0.44 -2.56 -1.32
C 0.29 -1.60 -0.38
C -0.09 -0.11 -0.55
C -1.05 0.42 0.54
C -0.34 0.46 1.90
C 0.92 1.31 1.85
C 1.87 0.83 0.76
C 3.10 1.73 0.64
O 2.78 3.02 0.17
C 2.23 2.96 -1.14
C 0.93 2.17 -1.15
C 1.17 0.76 -0.61
C -2.39 -0.30 0.65
N -2.29 -1.72 0.98
C -2.71 -2.63 -0.09
H -2.34 -3.14 -2.11
H -2.21 -1.43 -1.80
H -0.05 -2.43 -2.33
H -0.20 -3.58 -1.02
H 0.14 -1.91 0.65
H 1.36 -1.70 -0.58
H -0.60 0.00 -1.52
H -1.30 1.45 0.28
H -0.10 -0.55 2.22
H -1.03 0.87 2.65
H 1.44 1.28 2.81
H 0.66 2.35 1.68
H 2.22 -0.17 1.02
H 3.84 1.27 -0.03
H 3.57 1.87 1.62
H 2.96 2.49 -1.82
H 2.08 3.99 -1.46
H 0.55 2.11 -2.18
H 0.19 2.71 -0.56
H 1.86 0.27 -1.31
H -2.96 -0.16 -0.28
H -2.96 0.21 1.44
H -2.83 -1.92 1.81
H -2.54 -3.65 0.26
H -3.79 -2.54 -0.31

Rotational constants (GHz): 1.147, 0.325, 0.298

## C1CC[C@H]2[C@@H](CC[C@H]3COCC[C@H]32)CNC1, C14H25NO

41
C1CC[C@H]2[C@@H](CC[C@H]3COCC[C@H]32)CNC1
C 2.70 -0.45 -2.47
C 2.23 0.82 -1.76
C 1.66 0.66 -0.34
C 0.17 0.31 -0.21
C -0.14 -1.19 -0.10
C -1.66 -1.39 -0.10
C -2.34 -0.64 1.03
C -2.00 0.85 0.99
C -2.60 1.60 2.17
O -2.00 1.24 3.40
C -0.62 1.57 3.40
C 0.13 0.81 2.32
C -0.48 1.08 0.95
C 0.53 -2.00 -1.20
N 0.40 -1.36 -2.50
C 1.64 -1.22 -3.25
H 3.19 -1.11 -1.74
H 3.48 -0.19 -3.19
H 1.49 1.34 -2.38
H 3.09 1.48 -1.68
H 2.27 -0.06 0.22
H 1.81 1.62 0.16
H -0.32 0.65 -1.12
H 0.25 -1.56 0.86
H -2.05 -1.05 -1.07
H -1.88 -2.46 -0.03
H -3.42 -0.76 0.97
H -2.03 -1.06 1.99
H -2.43 1.27 0.08
H -2.49 2.68 2.02
H -3.66 1.37 2.28
H -0.25 1.32 4.39
H -0.51 2.65 3.24
H 1.18 1.11 2.34
H 0.10 -0.26 2.56
H -0.33 2.15 0.75
H 1.59 -2.11 -0.97
H 0.11 -3.01 -1.20
H -0.29 -1.83 -3.07
H 2.07 -2.18 -3.56
H 1.40 -0.66 -4.16

Rotational constants (GHz): 1.134, 0.326, 0.281

## C1CC[C@H]2[C@H]3NCOC[C@H]3CC[C@@H]2SC1, C12H21NOS

36
C1CC[C@H]2[C@H]3NCOC[C@H]3CC[C@@H]2SC1
C 1.76 -2.52 -2.27
C 2.15 -2.09 -0.85
C 1.74 -0.67 -0.46
C 0.40 -0.57 0.29
C 0.32 0.79 1.00
N 0.39 1.89 0.02
C -0.14 3.14 0.55
O -0.05 3.22 1.95
C -0.96 2.30 2.54
C -0.96 0.93 1.82
C -2.20 0.68 0.96
C -2.11 -0.68 0.28
C -0.85 -0.79 -0.57
S -0.91 -2.41 -1.40
C 0.34 -2.15 -2.68
H 2.45 -2.05 -2.99
H 1.90 -3.60 -2.36
H 3.24 -2.19 -0.76
H 1.72 -2.80 -0.14
H 1.72 -0.02 -1.34
H 2.50 -0.26 0.21
H 0.40 -1.33 1.07
H 1.16 0.85 1.70
H 1.36 2.03 -0.23
H 0.43 3.97 0.14
H -1.19 3.25 0.26
H -1.97 2.73 2.51
H -0.66 2.20 3.57
H -0.93 0.15 2.58
H -3.09 0.74 1.58
H -2.29 1.46 0.20
H -2.99 -0.84 -0.36
H -2.11 -1.47 1.03
H -0.87 -0.03 -1.35
H 0.03 -2.74 -3.54
H 0.27 -1.10 -2.98

Rotational constants (GHz): 1.103, 0.353, 0.302

## C1CC[C@H]2[C@H]3NCOC[C@@H]3CC[C@H]2SC1, C12H21NOS

36
C1CC[C@H]2[C@H]3NCOC[C@@H]3CC[C@H]2SC1
C -2.67 -2.09 -1.04
C -1.17 -2.21 -1.29
C -0.27 -1.54 -0.26
C -0.64 -0.11 0.15
C 0.44 0.52 1.04
N 0.70 -0.27 2.24
C 1.69 0.37 3.06
O 2.92 0.63 2.40
C 2.72 1.46 1.27
C 1.74 0.84 0.28
C 1.47 1.74 -0.91
C 0.37 1.16 -1.81
C -0.89 0.89 -0.99
S -2.26 0.49 -2.14
C -3.24 -0.66 -1.15
H -2.91 -2.48 -0.05
H -3.18 -2.72 -1.76
H -0.96 -1.81 -2.28
H -0.91 -3.27 -1.32
H 0.75 -1.58 -0.63
H -0.29 -2.14 0.65
H -1.54 -0.16 0.76
H 0.04 1.48 1.40
H 1.05 -1.18 1.98
H 1.94 -0.26 3.91
H 1.27 1.32 3.41
H 2.33 2.44 1.60
H 3.69 1.61 0.81
H 2.18 -0.10 -0.06
H 2.39 1.89 -1.49
H 1.15 2.73 -0.56
H 0.15 1.84 -2.62
H 0.71 0.22 -2.26
H -1.17 1.83 -0.51
H -3.40 -0.21 -0.17
H -4.21 -0.67 -1.64

Rotational constants (GHz): 1.076, 0.355, 0.303